Calculated positions (Å) and forces (kcal/mol/Å, ±0.2), distorted molecules. Atoms in the order of the SMILES, hydrogens last

**CC(=O)C/N=C/C=C/O**

Energy above the relaxed shape: 8.1 kcal/mol

{"atoms": ["C", "C", "O", "C", "N", "C", "C", "C", "O", "H", "H", "H", "H", "H", "H", "H", "H", "H"],
 "positions": [[0.8, 2.831, -0.206], [-0.679, 2.425, -0.486], [-1.323, 3.093, -1.279], [-1.151, 1.229, 0.263], [-0.195, 0.223, 0.519], [-0.409, -0.954, 0.132], [0.51, -1.989, 0.345], [0.219, -3.238, -0.095], [1.039, -4.361, 0.083], [0.994, 2.862, 0.852], [0.997, 3.78, -0.686], [1.456, 2.098, -0.65], [-1.566, 1.616, 1.17], [-2.028, 0.873, -0.36], [-1.348, -1.21, -0.393], [1.458, -1.761, 0.822], [-0.698, -3.485, -0.606], [1.846, -4.09, 0.572]],
 "forces": [[-26.9, -3.3, -12.6], [59.2, 42.1, -17.6], [-4.8, -24.9, 20.0], [-59.2, -13.6, -41.3], [28.5, 25.1, 15.6], [-37.7, 7.2, -17.4], [19.4, -49.5, -5.9], [36.4, -13.9, 19.8], [-9.0, 36.0, 1.5], [2.8, 0.1, 9.2], [-2.1, 5.0, 1.6], [3.7, -8.8, -0.2], [-4.7, 4.2, 20.0], [12.7, 0.7, 15.8], [4.3, 0.3, 1.8], [-2.9, -0.9, 1.2], [-0.2, -2.2, -0.4], [-19.3, -3.5, -11.2]]}

**CCC(=O)C=O**

Energy above the relaxed shape: 11.9 kcal/mol

{"atoms": ["C", "C", "C", "O", "C", "O", "H", "H", "H", "H", "H", "H"],
 "positions": [[-1.459, 0.936, 0.27], [-0.066, 0.379, 0.492], [0.356, -0.582, -0.579], [-0.317, -0.892, -1.538], [1.738, -1.214, -0.453], [2.491, -0.966, 0.454], [-2.197, 0.138, 0.257], [-1.522, 1.455, -0.684], [-1.718, 1.634, 1.062], [0.842, 1.324, 0.544], [0.022, -0.14, 1.45], [1.983, -1.915, -1.268]],
 "forces": [[3.7, 3.3, -0.3], [50.2, 54.7, 2.1], [3.6, 4.7, -0.2], [-0.5, 0.4, 1.3], [0.4, -0.2, 0.9], [-0.1, -0.7, -0.6], [0.5, -1.2, 0.2], [0.0, -0.1, 0.2], [-0.2, 0.2, 0.2], [-60.8, -65.2, -3.9], [3.4, 3.9, 0.2], [0.0, 0.2, 0.1]]}